Distorted molecules: computed positions (Å), relaxed positions (Å), forces (kJ/mol/Å, ±0.9) and work on the way back, half of force times distance (kJ/mol); atoms in the order of the SMILES, hydrogens last

C=C[C@@H](O)/C=C\C1CCC1:

atom x y z x0 y0 z0 Fx Fy Fz work
C1 -0.328 1.394 -3.835 -0.348 1.566 -3.858 -197.0 508.8 -552.7 52.1
C2 0.023 0.802 -2.757 -0.008 0.877 -2.771 -206.8 112.4 283.1 5.4
C3 -0.498 1.235 -1.306 -0.342 1.284 -1.367 1113.4 761.7 -602.8 123.9
O4 -0.976 2.653 -1.344 -0.980 2.556 -1.402 511.5 -149.6 -1202.1 41.1
C5 -1.286 0.402 -0.739 -1.244 0.270 -0.725 -444.7 -898.3 686.9 54.8
C6 -0.964 -0.506 0.323 -0.965 -0.493 0.338 319.3 599.6 -377.3 0.9
C7 0.331 -0.513 1.047 0.298 -0.552 1.121 -56.1 -147.2 171.4 10.1
C8 0.199 -0.594 2.633 0.206 -0.443 2.665 -250.2 789.2 55.3 59.6
C9 1.291 -1.437 2.792 1.323 -1.504 2.766 101.6 -711.8 -24.8 25.8
C10 0.958 -2.009 1.314 0.965 -1.937 1.329 813.5 937.9 -85.3 36.0
H11 -0.912 2.472 -3.850 -0.893 2.495 -3.776 107.0 -291.8 47.8 -0.6
H12 -0.043 1.197 -4.981 -0.081 1.212 -4.843 -17.6 -18.9 288.0 20.1
H13 0.672 0.031 -2.868 0.540 -0.054 -2.855 157.3 -248.0 51.3 0.5
H14 0.699 1.396 -0.880 0.595 1.359 -0.805 -318.7 -74.8 -13.6 17.4
H15 -1.282 2.586 -0.601 -1.312 2.731 -0.520 -569.8 42.8 1257.0 62.6
H16 -2.203 0.133 -1.211 -2.216 0.184 -1.197 -77.2 31.0 -32.8 1.1
H17 -1.677 -1.138 0.555 -1.741 -1.172 0.683 -308.4 -313.5 130.6 23.6
H18 1.104 0.271 0.766 1.041 0.154 0.750 -103.8 -127.4 13.1 10.6
H19 -0.791 -0.898 2.976 -0.747 -0.840 3.018 23.4 -22.5 -14.0 -0.4
H20 0.401 0.588 3.121 0.373 0.534 3.112 -87.0 -304.9 -92.9 9.9
H21 1.267 -2.328 3.544 1.251 -2.247 3.555 10.0 186.5 -81.5 7.0
H22 2.227 -1.005 2.753 2.306 -1.038 2.804 176.3 96.3 19.2 5.9
H23 1.806 -2.097 0.570 1.769 -2.216 0.651 -66.2 -57.1 108.8 9.0
H24 0.371 -2.707 1.278 0.210 -2.724 1.332 -629.9 -700.6 -32.4 55.8

Sum of the work: 632.0 kJ/mol. Energy above the relaxed shape: 619.3 kJ/mol

C=C[C@@H](OC/C=C/N)c1ccncc1:

atom x y z x0 y0 z0 Fx Fy Fz work
C1 0.710 2.411 -0.960 0.611 2.417 -0.908 -103.9 -169.9 9.6 4.9
C2 0.733 1.666 0.126 0.699 1.684 0.200 76.1 10.7 298.0 9.8
C3 0.131 0.280 0.307 0.129 0.299 0.330 -14.1 99.9 102.2 2.1
O4 1.156 -0.618 0.653 1.139 -0.633 0.664 -78.4 -3.4 52.6 1.0
C5 1.996 -0.906 -0.417 2.050 -0.899 -0.406 248.8 29.3 -92.4 6.3
C6 1.385 -1.661 -1.562 1.422 -1.637 -1.538 -1.4 77.4 -43.7 0.4
C7 1.244 -1.096 -2.810 1.277 -1.092 -2.751 315.8 269.5 579.8 22.9
N8 0.645 -1.632 -3.809 0.634 -1.671 -3.838 -92.7 -113.5 -686.2 12.7
C9 -0.946 0.259 1.428 -0.930 0.249 1.406 56.1 -4.1 -134.9 2.0
C10 -2.080 1.076 1.322 -2.039 1.089 1.334 171.0 142.2 -160.5 3.5
C11 -2.998 1.061 2.314 -3.002 1.021 2.329 -24.7 -125.4 52.3 2.9
N12 -2.910 0.215 3.337 -2.936 0.193 3.376 64.8 -154.3 221.5 5.2
C13 -1.838 -0.641 3.521 -1.869 -0.605 3.434 -49.0 293.8 -399.1 23.4
C14 -0.836 -0.630 2.469 -0.849 -0.619 2.487 -93.2 -74.0 255.7 2.5
H15 1.068 3.377 -0.968 1.026 3.414 -0.960 77.4 169.3 -26.8 1.4
H16 0.179 1.979 -1.776 0.112 2.036 -1.791 -16.4 17.8 -88.5 1.7
H17 1.251 2.058 1.082 1.203 2.067 1.081 -80.1 -63.0 -151.5 1.7
H18 -0.335 -0.015 -0.613 -0.334 0.019 -0.624 -34.6 -27.7 -63.9 -0.1
H19 2.500 0.040 -0.812 2.491 0.036 -0.767 -71.0 -86.5 34.1 1.3
H20 2.845 -1.470 0.053 2.837 -1.489 0.060 -76.6 21.4 -42.6 0.0
H21 1.025 -2.657 -1.299 1.055 -2.639 -1.343 -7.9 16.4 -42.7 1.0
H22 1.688 -0.032 -2.926 1.631 -0.082 -2.931 -90.7 -178.2 1.6 7.0
H23 0.551 -2.634 -3.809 0.524 -2.670 -3.783 -15.7 -3.6 21.1 0.6
H24 1.048 -1.333 -4.768 0.975 -1.380 -4.738 -114.6 -65.5 212.8 8.9
H25 -2.116 1.864 0.521 -2.151 1.790 0.518 -8.3 -101.7 69.0 3.8
H26 -3.892 1.642 2.247 -3.873 1.665 2.288 -34.1 37.4 16.4 0.4
H27 -1.772 -1.245 4.395 -1.823 -1.275 4.285 -18.7 -27.8 37.5 -1.2
H28 -0.003 -1.307 2.585 -0.012 -1.291 2.586 15.7 13.4 -31.2 0.0

Sum of the work: 126.0 kJ/mol. Energy above the relaxed shape: 125.4 kJ/mol